**Bonds broken and formed, calculated (gas phase, 298.15 K, bond dissociation enthalpies in kJ/mol, ±1.8 kJ/mol)**

NC(CS)CBr + hydrogen fluoride (F) -> NC(F)CS + bromomethane (CBr); broken C-C in NC(CS)CBr 345.6, F-H in hydrogen fluoride (F) 570.3; formed C-F in NC(F)CS 477.7, C-H in bromomethane (CBr) 420.9; ΔH 915.9 - 898.6 = 17.3 kJ/mol